Calculated positions (bohr) and forces (hartree/bohr, ±0.00018), one bond to hydrogen stretched or pressed. Atoms in the order of the SMILES, hydrogens last

molecule,bond,relaxed length (bohr),length (bohr),"force on H, away from its neighbour (hartree/bohr)",energy above the relaxed shape (hartree)
C=CC/C=C/c1cccc([S@](C)=O)c1,C3–H18,2.064,2.272,-0.0500,0.0057
O=C(CB(O)O)C(=O)Cc1ccc([N+](=O)[O-])cc1,C11–H25,2.044,1.798,0.1305,0.0141
COc1ccc([C@@H]2[C@H]3CCC[C@H]32)cc1,C13–H29,2.046,2.659,-0.0914,0.0379
Cc1ccc([C@H]2CC[C@H](c3cccs3)C2=O)cc1,C1–H20,2.060,1.813,0.1235,0.0134
C=C[C@H](CC#N)S/C=C\C,C1–H12,2.043,2.658,-0.0935,0.0387
C=C(/C=C/COC)P(C)C,C9–H20,2.061,2.679,-0.0848,0.0357

**C=CC/C=C/c1cccc([S@](C)=O)c1**

28
positions, forces
C -3.078 1.107 9.375 -0.0005 0.0009 -0.0004
C -3.890 0.973 6.996 0.0013 -0.0016 0.0019
C -3.536 -1.281 5.310 0.0195 -0.0320 0.0227
C -1.947 -0.654 3.050 0.0011 -0.0012 0.0016
C -2.785 -0.772 0.669 -0.0005 -0.0003 -0.0002
C -1.338 -0.169 -1.617 0.0003 0.0004 -0.0005
C -2.556 -0.229 -3.959 -0.0004 -0.0002 0.0006
C -1.278 0.347 -6.185 0.0000 0.0001 -0.0002
C 1.261 0.991 -6.112 0.0005 0.0001 -0.0005
C 2.488 1.014 -3.782 -0.0003 -0.0002 0.0002
S 5.758 1.863 -3.576 0.0002 0.0003 -0.0005
C 6.965 -1.071 -4.804 -0.0006 -0.0002 -0.0002
O 6.430 1.908 -0.860 0.0001 0.0000 0.0003
C 1.231 0.471 -1.558 0.0000 -0.0002 0.0008
H -3.367 2.786 10.502 0.0001 -0.0002 -0.0001
H -2.106 -0.463 10.251 0.0001 -0.0002 -0.0001
H -4.849 2.584 6.163 0.0002 -0.0007 -0.0003
H -2.553 -2.944 6.505 -0.0218 0.0365 -0.0263
H -5.372 -1.974 4.669 0.0008 -0.0015 0.0010
H -0.032 -0.038 3.441 -0.0001 0.0001 0.0001
H -4.721 -1.369 0.347 -0.0002 -0.0002 0.0000
H -4.541 -0.715 -4.032 0.0000 -0.0001 -0.0001
H -2.271 0.307 -7.970 0.0000 0.0000 0.0001
H 2.267 1.473 -7.827 -0.0001 0.0000 0.0003
H 9.013 -0.924 -4.780 0.0003 0.0001 -0.0001
H 6.282 -1.343 -6.726 0.0002 0.0001 0.0004
H 6.329 -2.585 -3.568 0.0000 -0.0001 0.0000
H 2.289 0.559 0.190 -0.0002 0.0000 -0.0003

**O=C(CB(O)O)C(=O)Cc1ccc([N+](=O)[O-])cc1**

28
positions, forces
O 3.248 -0.280 -3.268 0.0002 0.0001 -0.0002
C 2.679 -1.869 -1.722 -0.0005 0.0000 0.0000
C 4.493 -3.137 0.023 0.0006 -0.0002 -0.0001
B 5.259 -5.928 -0.840 -0.0003 0.0003 0.0001
O 3.554 -7.820 -1.095 0.0004 -0.0002 0.0000
O 7.744 -6.372 -1.289 0.0001 -0.0007 -0.0001
C -0.115 -2.689 -1.588 -0.0001 0.0006 -0.0004
O -0.695 -4.671 -0.594 -0.0001 -0.0007 0.0002
C -2.023 -0.908 -2.735 0.0002 -0.0003 0.0000
C -2.429 1.290 -0.960 0.0010 0.0032 0.0009
C -4.152 1.062 1.025 0.0658 0.1069 -0.0142
C -4.529 3.038 2.706 0.0014 0.0014 -0.0009
C -3.144 5.235 2.371 -0.0002 0.0006 0.0002
N -3.535 7.343 4.135 0.0004 0.0001 0.0001
O -5.100 7.056 5.808 0.0000 0.0002 0.0000
O -2.271 9.250 3.822 -0.0003 -0.0004 0.0000
C -1.409 5.519 0.430 0.0000 0.0002 0.0003
C -1.055 3.524 -1.235 0.0000 -0.0010 -0.0007
H 3.614 -3.304 1.884 -0.0002 0.0001 0.0001
H 6.177 -1.968 0.148 0.0000 0.0000 0.0000
H 1.863 -7.259 -0.709 -0.0004 0.0000 0.0000
H 8.038 -8.101 -1.760 0.0000 0.0005 0.0001
H -1.303 -0.237 -4.540 -0.0002 0.0001 0.0002
H -3.769 -1.957 -3.008 0.0001 -0.0001 -0.0001
H -5.082 -0.464 1.222 -0.0678 -0.1106 0.0144
H -5.860 2.905 4.243 -0.0001 -0.0002 0.0000
H -0.375 7.266 0.248 -0.0001 -0.0002 0.0000
H 0.302 3.690 -2.753 0.0000 0.0002 0.0000

**COc1ccc([C@@H]2[C@H]3CCC[C@H]32)cc1**

30
positions, forces
C -2.938 9.464 -2.057 -0.0009 0.0005 0.0000
O -3.259 7.109 -3.271 0.0003 -0.0001 0.0004
C -2.200 5.062 -2.126 0.0001 -0.0020 -0.0004
C -2.532 2.754 -3.357 -0.0007 0.0000 -0.0012
C -1.528 0.563 -2.347 -0.0001 0.0026 0.0002
C -0.161 0.594 -0.080 0.0048 -0.0018 0.0079
C 0.935 -1.728 1.042 0.0003 -0.0010 -0.0002
C 1.956 -3.774 -0.668 -0.0005 0.0001 0.0000
C 3.965 -5.504 0.405 0.0003 -0.0001 -0.0002
C 2.963 -6.258 3.024 0.0003 -0.0006 0.0001
C 0.070 -6.206 2.770 -0.0002 -0.0002 0.0000
C -0.448 -4.213 0.785 0.0003 0.0003 -0.0003
C 0.147 2.910 1.119 0.0389 0.0039 0.0658
C -0.854 5.140 0.127 0.0036 0.0025 0.0066
H -0.944 9.959 -1.901 0.0007 0.0001 0.0001
H -3.893 10.845 -3.234 0.0001 -0.0003 0.0001
H -3.790 9.460 -0.178 0.0001 -0.0001 0.0000
H -3.583 2.723 -5.109 0.0002 0.0000 0.0004
H -1.814 -1.198 -3.346 0.0002 -0.0003 0.0003
H 1.935 -1.403 2.800 -0.0004 0.0005 -0.0006
H 1.926 -3.398 -2.676 -0.0001 -0.0001 0.0001
H 5.827 -4.627 0.503 -0.0001 0.0000 0.0001
H 4.121 -7.168 -0.807 0.0001 0.0000 0.0002
H 3.663 -8.096 3.632 -0.0001 0.0004 -0.0001
H 3.573 -4.889 4.435 0.0000 0.0002 0.0000
H -0.620 -8.025 2.083 0.0000 0.0000 0.0000
H -0.864 -5.822 4.566 0.0000 0.0000 0.0000
H -2.268 -4.166 -0.141 -0.0001 -0.0001 -0.0001
H 1.506 3.022 3.402 -0.0466 -0.0041 -0.0785
H -0.566 6.894 1.129 -0.0002 -0.0004 -0.0006

**Cc1ccc([C@H]2CC[C@H](c3cccs3)C2=O)cc1**

34
positions, forces
C -3.239 -10.215 1.144 -0.0760 0.0623 -0.0640
C -2.571 -7.456 1.223 -0.0015 0.0012 -0.0009
C -4.147 -5.699 2.379 0.0002 0.0001 -0.0003
C -3.506 -3.148 2.456 0.0006 0.0003 0.0001
C -1.265 -2.288 1.387 -0.0006 -0.0004 0.0001
C -0.532 0.445 1.511 -0.0005 0.0002 0.0002
C 1.794 1.080 3.118 -0.0002 0.0000 -0.0008
C 2.604 3.683 2.157 0.0009 0.0000 0.0003
C 2.317 3.476 -0.712 -0.0005 0.0003 -0.0003
C 2.051 5.867 -2.173 -0.0001 0.0003 0.0002
C 2.942 6.383 -4.542 -0.0003 0.0007 0.0002
C 2.215 8.813 -5.435 0.0000 -0.0008 0.0004
C 0.770 10.095 -3.729 0.0000 0.0003 -0.0003
S 0.297 8.367 -1.035 0.0001 -0.0003 0.0001
C 0.080 1.643 -1.052 0.0003 -0.0002 0.0001
O -0.971 1.210 -3.018 0.0000 0.0001 -0.0001
C 0.313 -4.048 0.213 -0.0001 -0.0001 0.0000
C -0.331 -6.585 0.132 0.0002 -0.0005 0.0003
H -3.186 -10.936 -0.785 -0.0015 0.0014 -0.0008
H -2.068 -11.192 2.124 0.0801 -0.0661 0.0668
H -5.123 -10.541 1.897 -0.0014 0.0011 -0.0012
H -5.903 -6.323 3.222 0.0000 0.0000 0.0000
H -4.768 -1.813 3.356 0.0000 0.0000 0.0000
H -2.137 1.541 2.234 0.0003 -0.0001 -0.0001
H 3.277 -0.308 2.751 0.0001 0.0000 0.0001
H 1.385 1.048 5.130 0.0000 0.0000 0.0005
H 4.511 4.208 2.720 -0.0004 -0.0002 -0.0001
H 1.318 5.124 2.887 -0.0002 0.0002 0.0000
H 3.945 2.450 -1.474 0.0003 -0.0002 -0.0001
H 4.065 5.057 -5.610 0.0001 -0.0001 0.0000
H 2.745 9.569 -7.251 0.0000 0.0002 -0.0004
H -0.018 11.964 -3.894 0.0001 -0.0003 0.0000
H 2.052 -3.426 -0.671 0.0002 0.0001 -0.0001
H 0.917 -7.915 -0.799 -0.0002 0.0003 0.0000

**C=C[C@H](CC#N)S/C=C\C**

21
positions, forces
C -4.545 0.283 -2.523 0.0101 0.0757 0.0196
C -3.657 -1.573 -1.071 0.0015 0.0092 0.0027
C -2.167 -1.247 1.311 0.0006 0.0002 0.0009
C -1.982 1.464 2.297 -0.0001 -0.0002 0.0004
C -4.446 2.502 3.008 0.0009 -0.0005 0.0001
N -6.397 3.292 3.593 -0.0005 0.0004 0.0005
S 0.994 -2.590 0.955 0.0001 -0.0001 0.0000
C 2.172 -0.665 -1.473 0.0006 0.0002 -0.0003
C 4.594 0.036 -1.660 -0.0003 -0.0001 -0.0001
C 6.646 -0.569 0.180 -0.0002 -0.0005 -0.0002
H -5.585 -0.144 -4.226 -0.0002 0.0058 -0.0004
H -4.244 2.852 -1.912 -0.0112 -0.0900 -0.0226
H -3.958 -3.520 -1.624 -0.0010 0.0000 -0.0015
H -2.990 -2.439 2.780 0.0000 0.0001 0.0000
H -0.757 1.498 3.949 0.0000 -0.0004 0.0003
H -1.122 2.684 0.877 0.0000 -0.0002 0.0001
H 0.825 -0.171 -2.933 -0.0002 0.0001 0.0001
H 5.117 1.101 -3.330 -0.0001 -0.0001 0.0001
H 5.871 -1.178 1.986 0.0000 0.0001 0.0001
H 7.852 1.069 0.487 0.0001 0.0002 0.0002
H 7.846 -2.086 -0.534 0.0000 0.0002 0.0000

**C=C(/C=C/COC)P(C)C**

25
positions, forces
C -1.845 -1.142 -4.583 -0.0003 0.0001 0.0004
C -1.174 0.102 -2.472 -0.0012 0.0001 0.0007
C -2.205 -0.736 -0.039 0.0000 -0.0002 0.0000
C -2.015 0.495 2.163 -0.0001 -0.0003 -0.0005
C -3.122 -0.465 4.580 -0.0005 -0.0003 0.0007
O -1.280 -0.777 6.498 -0.0001 0.0001 -0.0002
C 0.387 -2.791 5.981 0.0003 0.0001 0.0004
P 0.864 2.897 -2.465 0.0033 -0.0053 -0.0050
C 1.943 2.978 -5.753 0.0254 -0.0628 -0.0164
C 3.703 1.503 -1.010 -0.0006 0.0006 0.0008
H -1.174 -0.617 -6.434 0.0002 0.0002 -0.0002
H -3.134 -2.730 -4.478 0.0003 0.0002 0.0002
H -3.224 -2.521 -0.078 0.0002 0.0003 0.0000
H -1.030 2.289 2.269 0.0001 0.0004 0.0002
H -4.472 0.891 5.342 0.0003 -0.0002 -0.0002
H -4.114 -2.255 4.243 0.0002 0.0004 -0.0001
H 1.673 -2.928 7.576 -0.0001 0.0000 -0.0003
H 1.472 -2.469 4.254 0.0000 0.0000 0.0000
H -0.644 -4.573 5.784 -0.0002 -0.0001 0.0000
H 2.938 0.627 -6.564 -0.0309 0.0752 0.0241
H 0.407 3.540 -6.999 0.0008 -0.0047 -0.0028
H 3.419 4.407 -5.888 0.0030 -0.0042 -0.0018
H 5.224 2.887 -1.072 0.0003 0.0003 0.0000
H 4.294 -0.201 -2.005 -0.0006 0.0001 -0.0006
H 3.332 1.040 0.958 0.0000 0.0003 0.0005